Calculated reaction thermochemistry (isolated molecules, 298.15 K, from a machine-learned potential, ±4 kJ/mol):

| reaction | type | heat of reaction (kJ/mol) |
| --- | --- | --- |
| CNc1cccc2c1CCC(C(C)=O)C2 + CO (methanol) → CNc1cccc2c1CCC(C(C)(O)OC)C2 | addition of methanol to the carbonyl group | -34.7 |
| CNc1cccc2c1CCC(C(C)=O)C2 + ClCl (chlorine) → CNc1c(Cl)ccc2c1CCC(C(C)=O)C2 + Cl (hydrogen chloride) | chlorination of the aromatic ring | -112.9 |
| CNc1cccc2c1CCC(C(C)=O)C2 + [H][H] (hydrogen) → CNc1cccc2c1CCC(C(C)O)C2 | hydrogenation of the C=O bond | -56.8 |
| CNc1cccc2c1CCC(C(C)=O)C2 + ClCl (chlorine) → CNc1cccc2c1C(Cl)CC(C(C)=O)C2 + Cl (hydrogen chloride) | chlorination of a saturated carbon | -138.6 |